**Tautomeric equilibria, computed (isolated molecules, 298.15 K, ±0.02 eV)**

tautomer A	tautomer B	ΔH (A to B) (eV)	ΔG (A to B) (eV)	B at equilibrium (%)
NC(=O)c1cccc(C(=O)CO)c1	N=C(O)c1cccc(C(O)C=O)c1	0.742	0.760	<1
NC(=O)c1cccc(C(=O)CO)c1	N=C(O)c1cccc(C(=O)CO)c1	0.508	0.522	<1
NC(=O)c1cccc(C(=O)CO)c1	NC(=O)c1cccc(C(O)=CO)c1	0.419	0.399	<1
NC(=O)c1cccc(C(=O)CO)c1	N=C(O)c1cccc(C(O)=CO)c1	0.923	0.919	<1
NC(=O)c1cccc(C(=O)CS)c1	N=C(O)c1cccc(C(O)=CS)c1	0.750	0.777	<1
NC(=O)c1cccc(C(=O)CS)c1	NC(=O)c1cccc(C(O)C=S)c1	0.617	0.641	<1
NC(=O)c1cccc(C(=O)CS)c1	NC(=O)c1cccc(C(O)=CS)c1	0.253	0.266	<1
NC(=O)c1cccc(C(=O)CS)c1	N=C(O)c1cccc(C(=O)CS)c1	0.510	0.524	<1
NCC(=O)c1cccc(-c2ccccc2)c1	N=CC(O)c1cccc(-c2ccccc2)c1	0.383	0.416	<1
NCC(=O)c1cccc(-c2ccccc2)c1	NC=C(O)c1cccc(-c2ccccc2)c1	0.311	0.326	<1